**Calculated vibrations (gas phase, harmonic)**

COc1ccc(OC(=O)[C@@H]2[C@@H]3NC[C@H](Br)[C@@H]32)cc1, C13H14BrNO3

Vibrational wavenumbers, cm⁻¹: 20, 28, 39, 60, 64, 92, 134, 175, 195, 210, 230, 264, 274, 283, 369, 377, 407, 413, 430, 486, 525, 558, 592, 627, 645, 715, 736, 748, 772, 774, 812, 818, 833, 838, 851, 876, 937, 949, 967, 972, 981, 1018, 1030, 1046, 1064, 1083, 1101, 1119, 1130, 1163, 1183, 1184, 1190, 1213, 1216, 1225, 1236, 1257, 1288, 1316, 1328, 1336, 1338, 1378, 1400, 1447, 1453, 1459, 1480, 1507, 1518, 1526, 1550, 1644, 1662, 1796, 3021, 3068, 3089, 3118, 3132, 3158, 3177, 3184, 3200, 3205, 3206, 3214, 3225, 3544
Zero-point energy: 6.912 eV
Entropy at 298.15 K (vibrations below 60 cm^-1 counted as 60): 549.0 J/(mol K)
Rotational constants (GHz): 0.648, 0.171, 0.149

COc1ccc(O[C@@H](C)F)cc1NN, C9H13FN2O2

Vibrational wavenumbers, cm⁻¹: 42, 63, 88, 112, 129, 173, 175, 219, 227, 256, 269, 290, 350, 374, 390, 408, 448, 465, 514, 570, 598, 628, 641, 672, 733, 756, 804, 808, 859, 878, 914, 927, 960, 1028, 1076, 1111, 1136, 1167, 1178, 1184, 1189, 1216, 1228, 1257, 1295, 1322, 1332, 1383, 1394, 1400, 1443, 1470, 1486, 1493, 1497, 1504, 1507, 1520, 1558, 1654, 1668, 1693, 3022, 3059, 3064, 3090, 3153, 3156, 3158, 3211, 3215, 3233, 3442, 3556, 3615
Zero-point energy: 6.020 eV
Entropy at 298.15 K (vibrations below 60 cm^-1 counted as 60): 489.6 J/(mol K)
Rotational constants (GHz): 1.168, 0.370, 0.288

COc1ccc(OC)c(O)c1, C8H10O3

Vibrational wavenumbers, cm⁻¹: 68, 84, 149, 194, 239, 248, 262, 272, 350, 382, 394, 453, 479, 494, 570, 612, 634, 723, 725, 778, 790, 871, 906, 962, 1063, 1092, 1157, 1183, 1185, 1195, 1208, 1222, 1241, 1280, 1316, 1337, 1394, 1478, 1481, 1504, 1505, 1512, 1518, 1522, 1555, 1651, 1686, 3018, 3025, 3085, 3094, 3156, 3159, 3212, 3218, 3232, 3788
Zero-point energy: 4.644 eV
Entropy at 298.15 K (vibrations below 60 cm^-1 counted as 60): 417.4 J/(mol K)
Rotational constants (GHz): 2.339, 0.686, 0.534

COc1ccc(OC[C@@H]2C[C@H]3C[C@@]3(O)[C@@H]2CO)c(C)n1, C15H21NO4

Vibrational wavenumbers, cm⁻¹: 12, 34, 43, 71, 90, 105, 110, 134, 147, 172, 192, 209, 229, 233, 252, 288, 302, 340, 349, 379, 385, 396, 443, 447, 453, 469, 489, 511, 544, 554, 615, 625, 644, 663, 715, 759, 771, 788, 819, 831, 847, 869, 929, 946, 955, 960, 965, 980, 1012, 1017, 1040, 1046, 1057, 1058, 1068, 1083, 1092, 1104, 1139, 1154, 1170, 1185, 1195, 1202, 1220, 1222, 1251, 1255, 1261, 1280, 1300, 1316, 1327, 1340, 1345, 1352, 1362, 1384, 1404, 1407, 1415, 1421, 1424, 1446, 1471, 1486, 1489, 1492, 1493, 1504, 1512, 1516, 1520, 1537, 1632, 1651, 3018, 3031, 3040, 3042, 3043, 3050, 3053, 3089, 3104, 3115, 3121, 3125, 3135, 3155, 3162, 3192, 3204, 3220, 3231, 3817, 3824
Zero-point energy: 9.453 eV
Entropy at 298.15 K (vibrations below 60 cm^-1 counted as 60): 593.5 J/(mol K)
Rotational constants (GHz): 0.701, 0.167, 0.159

COc1ccc(OC[C@@H]2C[C@H]3C[C@@]3(O)[C@H]2CO)c(C)n1, C15H21NO4

Vibrational wavenumbers, cm⁻¹: 18, 27, 48, 63, 92, 108, 125, 147, 158, 168, 192, 200, 210, 220, 234, 238, 277, 306, 334, 366, 380, 405, 424, 462, 467, 472, 500, 510, 520, 560, 591, 620, 623, 660, 707, 718, 758, 808, 828, 847, 882, 919, 938, 946, 953, 960, 973, 1005, 1014, 1038, 1058, 1060, 1067, 1070, 1083, 1092, 1099, 1122, 1139, 1148, 1161, 1185, 1202, 1211, 1222, 1223, 1235, 1255, 1260, 1279, 1300, 1306, 1310, 1334, 1349, 1352, 1372, 1384, 1398, 1405, 1424, 1429, 1446, 1451, 1473, 1487, 1492, 1494, 1498, 1508, 1512, 1515, 1522, 1525, 1633, 1652, 2985, 2988, 2999, 3023, 3030, 3042, 3050, 3050, 3082, 3105, 3126, 3133, 3140, 3155, 3163, 3192, 3209, 3224, 3237, 3794, 3807
Zero-point energy: 9.441 eV
Entropy at 298.15 K (vibrations below 60 cm^-1 counted as 60): 597.9 J/(mol K)
Rotational constants (GHz): 0.872, 0.139, 0.127